Bond lengths and angles (computed, isolated molecules, atoms numbered as in the SMILES, hydrogens last):

N/C=C/C=C\C=C/c1ccc(N)cc1:

{"bond": "N1-C2", "length_angstrom": 1.387}
{"bond": "C2=C3", "length_angstrom": 1.346}
{"bond": "C3-C4", "length_angstrom": 1.444}
{"bond": "C4=C5", "length_angstrom": 1.353}
{"bond": "C5-C6", "length_angstrom": 1.448}
{"bond": "C6=C7", "length_angstrom": 1.350}
{"bond": "C7-C8", "length_angstrom": 1.466}
{"bond": "C8:C9", "length_angstrom": 1.399}
{"bond": "C9:C10", "length_angstrom": 1.387}
{"bond": "C10:C11", "length_angstrom": 1.396}
{"bond": "C11-N12", "length_angstrom": 1.397}
{"bond": "C11:C13", "length_angstrom": 1.396}
{"bond": "C13:C14", "length_angstrom": 1.386}
{"bond": "C14:C8", "length_angstrom": 1.399}

{"angle": "N1-C2-C3", "value_degrees": 125.7}
{"angle": "C2-C3-C4", "value_degrees": 121.7}
{"angle": "C3-C4-C5", "value_degrees": 126.9}
{"angle": "C4-C5-C6", "value_degrees": 125.1}
{"angle": "C5-C6-C7", "value_degrees": 126.6}
{"angle": "C6-C7-C8", "value_degrees": 127.8}
{"angle": "C7-C8-C9", "value_degrees": 123.2}
{"angle": "C7-C8-C14", "value_degrees": 119.4}
{"angle": "C9-C8-C14", "value_degrees": 117.3}
{"angle": "C8-C9-C10", "value_degrees": 121.3}
{"angle": "C9-C10-C11", "value_degrees": 120.7}
{"angle": "C10-C11-N12", "value_degrees": 120.8}
{"angle": "C10-C11-C13", "value_degrees": 118.5}
{"angle": "N12-C11-C13", "value_degrees": 120.7}

N#CCSSCCO:

{"bond": "N1#C2", "length_angstrom": 1.156}
{"bond": "C2-C3", "length_angstrom": 1.454}
{"bond": "C3-S4", "length_angstrom": 1.825}
{"bond": "S4-S5", "length_angstrom": 2.035}
{"bond": "S5-C6", "length_angstrom": 1.817}
{"bond": "C6-C7", "length_angstrom": 1.513}
{"bond": "C7-O8", "length_angstrom": 1.409}

{"angle": "N1-C2-C3", "value_degrees": 178.1}
{"angle": "C2-C3-S4", "value_degrees": 113.6}
{"angle": "C3-S4-S5", "value_degrees": 102.9}
{"angle": "S4-S5-C6", "value_degrees": 103.2}
{"angle": "S5-C6-C7", "value_degrees": 116.6}
{"angle": "C6-C7-O8", "value_degrees": 111.2}

NC(=O)N(O)[C@H]1CCCOCC1:

{"bond": "N1-C2", "length_angstrom": 1.362}
{"bond": "C2=O3", "length_angstrom": 1.215}
{"bond": "C2-N4", "length_angstrom": 1.402}
{"bond": "N4-O5", "length_angstrom": 1.421}
{"bond": "N4-C6", "length_angstrom": 1.469}
{"bond": "C6-C7", "length_angstrom": 1.525}
{"bond": "C7-C8", "length_angstrom": 1.528}
{"bond": "C8-C9", "length_angstrom": 1.527}
{"bond": "C9-O10", "length_angstrom": 1.414}
{"bond": "O10-C11", "length_angstrom": 1.417}
{"bond": "C11-C12", "length_angstrom": 1.519}
{"bond": "C12-C6", "length_angstrom": 1.525}

{"angle": "N1-C2-O3", "value_degrees": 124.0}
{"angle": "N1-C2-N4", "value_degrees": 115.1}
{"angle": "O3-C2-N4", "value_degrees": 120.8}
{"angle": "C2-N4-O5", "value_degrees": 112.5}
{"angle": "C2-N4-C6", "value_degrees": 116.1}
{"angle": "O5-N4-C6", "value_degrees": 111.5}
{"angle": "N4-C6-C7", "value_degrees": 109.2}
{"angle": "N4-C6-C12", "value_degrees": 111.0}
{"angle": "C7-C6-C12", "value_degrees": 115.1}
{"angle": "C6-C7-C8", "value_degrees": 111.9}
{"angle": "C7-C8-C9", "value_degrees": 113.8}
{"angle": "C8-C9-O10", "value_degrees": 114.6}
{"angle": "C9-O10-C11", "value_degrees": 114.9}
{"angle": "O10-C11-C12", "value_degrees": 111.0}

CS[C@H]1NCO[C@H](C(=O)OCS(N)(=O)=O)[C@@]1(C)N(C)C:

{"bond": "C1-S2", "length_angstrom": 1.804}
{"bond": "S2-C3", "length_angstrom": 1.807}
{"bond": "C3-N4", "length_angstrom": 1.458}
{"bond": "N4-C5", "length_angstrom": 1.429}
{"bond": "C5-O6", "length_angstrom": 1.434}
{"bond": "O6-C7", "length_angstrom": 1.413}
{"bond": "C7-C8", "length_angstrom": 1.524}
{"bond": "C8=O9", "length_angstrom": 1.201}
{"bond": "C8-O10", "length_angstrom": 1.361}
{"bond": "O10-C11", "length_angstrom": 1.411}
{"bond": "C11-S12", "length_angstrom": 1.785}
{"bond": "S12-N13", "length_angstrom": 1.634}
{"bond": "S12=O14", "length_angstrom": 1.425}
{"bond": "S12=O15", "length_angstrom": 1.426}
{"bond": "C7-C16", "length_angstrom": 1.570}
{"bond": "C16-C17", "length_angstrom": 1.533}
{"bond": "C16-N18", "length_angstrom": 1.472}
{"bond": "N18-C19", "length_angstrom": 1.459}
{"bond": "N18-C20", "length_angstrom": 1.456}
{"bond": "C16-C3", "length_angstrom": 1.551}

{"angle": "C1-S2-C3", "value_degrees": 97.3}
{"angle": "S2-C3-N4", "value_degrees": 110.8}
{"angle": "S2-C3-C16", "value_degrees": 109.8}
{"angle": "N4-C3-C16", "value_degrees": 116.4}
{"angle": "C3-N4-C5", "value_degrees": 111.1}
{"angle": "N4-C5-O6", "value_degrees": 113.0}
{"angle": "C5-O6-C7", "value_degrees": 114.2}
{"angle": "O6-C7-C8", "value_degrees": 109.5}
{"angle": "O6-C7-C16", "value_degrees": 114.9}
{"angle": "C8-C7-C16", "value_degrees": 112.7}
{"angle": "C7-C8-O9", "value_degrees": 126.5}
{"angle": "C7-C8-O10", "value_degrees": 109.8}
{"angle": "O9-C8-O10", "value_degrees": 123.6}
{"angle": "C8-O10-C11", "value_degrees": 116.6}

CS[C@H]1NCO[C@@H](C(=O)OCS(N)(=O)=O)[C@]1(C)N(C)C:

{"bond": "C1-S2", "length_angstrom": 1.802}
{"bond": "S2-C3", "length_angstrom": 1.807}
{"bond": "C3-N4", "length_angstrom": 1.462}
{"bond": "N4-C5", "length_angstrom": 1.433}
{"bond": "C5-O6", "length_angstrom": 1.426}
{"bond": "O6-C7", "length_angstrom": 1.409}
{"bond": "C7-C8", "length_angstrom": 1.513}
{"bond": "C8=O9", "length_angstrom": 1.199}
{"bond": "C8-O10", "length_angstrom": 1.356}
{"bond": "O10-C11", "length_angstrom": 1.418}
{"bond": "C11-S12", "length_angstrom": 1.795}
{"bond": "S12-N13", "length_angstrom": 1.620}
{"bond": "S12=O14", "length_angstrom": 1.425}
{"bond": "S12=O15", "length_angstrom": 1.425}
{"bond": "C7-C16", "length_angstrom": 1.561}
{"bond": "C16-C17", "length_angstrom": 1.525}
{"bond": "C16-N18", "length_angstrom": 1.479}
{"bond": "N18-C19", "length_angstrom": 1.465}
{"bond": "N18-C20", "length_angstrom": 1.467}
{"bond": "C16-C3", "length_angstrom": 1.558}

{"angle": "C1-S2-C3", "value_degrees": 98.1}
{"angle": "S2-C3-N4", "value_degrees": 109.6}
{"angle": "S2-C3-C16", "value_degrees": 113.1}
{"angle": "N4-C3-C16", "value_degrees": 112.0}
{"angle": "C3-N4-C5", "value_degrees": 112.3}
{"angle": "N4-C5-O6", "value_degrees": 113.7}
{"angle": "C5-O6-C7", "value_degrees": 108.8}
{"angle": "O6-C7-C8", "value_degrees": 108.5}
{"angle": "O6-C7-C16", "value_degrees": 111.7}
{"angle": "C8-C7-C16", "value_degrees": 111.6}
{"angle": "C7-C8-O9", "value_degrees": 126.3}
{"angle": "C7-C8-O10", "value_degrees": 109.2}
{"angle": "O9-C8-O10", "value_degrees": 124.5}
{"angle": "C8-O10-C11", "value_degrees": 116.4}

CS[C@H]1NCO[C@@H](C(=O)OCS(N)(=O)=O)[C@@]1(C)N(C)C:

{"bond": "C1-S2", "length_angstrom": 1.802}
{"bond": "S2-C3", "length_angstrom": 1.808}
{"bond": "C3-N4", "length_angstrom": 1.458}
{"bond": "N4-C5", "length_angstrom": 1.430}
{"bond": "C5-O6", "length_angstrom": 1.422}
{"bond": "O6-C7", "length_angstrom": 1.410}
{"bond": "C7-C8", "length_angstrom": 1.514}
{"bond": "C8=O9", "length_angstrom": 1.203}
{"bond": "C8-O10", "length_angstrom": 1.344}
{"bond": "O10-C11", "length_angstrom": 1.414}
{"bond": "C11-S12", "length_angstrom": 1.777}
{"bond": "S12-N13", "length_angstrom": 1.634}
{"bond": "S12=O14", "length_angstrom": 1.425}
{"bond": "S12=O15", "length_angstrom": 1.426}
{"bond": "C7-C16", "length_angstrom": 1.568}
{"bond": "C16-C17", "length_angstrom": 1.530}
{"bond": "C16-N18", "length_angstrom": 1.468}
{"bond": "N18-C19", "length_angstrom": 1.457}
{"bond": "N18-C20", "length_angstrom": 1.459}
{"bond": "C16-C3", "length_angstrom": 1.563}

{"angle": "C1-S2-C3", "value_degrees": 98.0}
{"angle": "S2-C3-N4", "value_degrees": 110.0}
{"angle": "S2-C3-C16", "value_degrees": 112.0}
{"angle": "N4-C3-C16", "value_degrees": 115.8}
{"angle": "C3-N4-C5", "value_degrees": 110.9}
{"angle": "N4-C5-O6", "value_degrees": 113.3}
{"angle": "C5-O6-C7", "value_degrees": 110.6}
{"angle": "O6-C7-C8", "value_degrees": 109.2}
{"angle": "O6-C7-C16", "value_degrees": 115.1}
{"angle": "C8-C7-C16", "value_degrees": 108.2}
{"angle": "C7-C8-O9", "value_degrees": 123.7}
{"angle": "C7-C8-O10", "value_degrees": 112.8}
{"angle": "O9-C8-O10", "value_degrees": 123.5}
{"angle": "C8-O10-C11", "value_degrees": 113.6}